Computed acidities (gas phase, 298.15 K, ±0.02 eV):

CC#CC=C(CC(C)=O)C1CC1:

ion formed: atom | deprotonation enthalpy (eV)
CC#CC=C([CH-]C(C)=O)C1CC1: C | 15.187
[CH2-]C(=O)CC(=CC#CC)C1CC1: C | 15.797

CC(=CS)C1CC1:

CC(=C[S-])C1CC1: S | 14.944

CC(=O)CC(=C[SiH3])C1CC1:

CC(=O)[CH-]C(=C[SiH3])C1CC1: C | 14.967
[CH2-]C(=O)CC(=C[SiH3])C1CC1: C | 15.635

CC(=O)CC(=Cc1ccc(Cl)cc1)C1CC1:

CC(=O)[CH-]C(=Cc1ccc(Cl)cc1)C1CC1: C | 14.978
[CH2-]C(=O)CC(=Cc1ccc(Cl)cc1)C1CC1: C | 15.459

CC(=O)NC(=CC1CO1)C1CC1:

CC(=O)[N-]C(=CC1CO1)C1CC1: N | 15.120
[CH2-]C(=O)NC(=CC1CO1)C1CC1: C | 16.003

CC(=O)NC=C(C(F)F)C1CC1:

CC(=O)[N-]C=C(C(F)F)C1CC1: N | 14.873
[CH2-]C(=O)NC=C(C(F)F)C1CC1: C | 15.565

CC(=O)NC=C(CF)C1CC1:

CC(=O)[N-]C=C(CF)C1CC1: N | 15.061
[CH2-]C(=O)NC=C(CF)C1CC1: C | 15.831

CC(=O)OC(=CCC(=O)O)C1CC1:

CC(=O)OC(=CCC(=O)[O-])C1CC1: O | 14.748
[CH2-]C(=O)OC(=CCC(=O)O)C1CC1: C | 14.915
CC(=O)OC(=C[CH-]C(=O)O)C1CC1: C | 15.171

CC(=O)OC(=C[Si](C)(C)C)C1CC1:

[CH2-]C(=O)OC(=C[Si](C)(C)C)C1CC1: C | 15.675